Computed positions (bohr), relaxed positions (bohr), forces (hartree/bohr, ±0.00018) and work on the way back, half of force times distance (hartree), a distorted molecule. Atoms in the order of the SMILES, hydrogens last

# C/C=C/[C@@H](O)c1ccc(F)cc1

Positions:
C1 1.701 6.967 0.810
C2 0.186 4.801 -0.487
C3 1.270 2.424 -0.673
C4 -0.090 0.367 -2.129
O5 1.179 -0.192 -4.474
C6 -0.424 -1.879 -0.743
C7 -2.523 -1.855 0.961
C8 -2.953 -4.084 2.540
C9 -1.266 -5.913 2.434
F10 -1.545 -7.871 4.019
C11 0.709 -5.943 1.015
C12 1.160 -3.955 -0.749
H13 0.574 7.547 2.473
H14 3.428 6.481 1.542
H15 2.053 8.501 -0.447
H16 -1.653 5.373 -1.380
H17 3.102 2.085 -0.148
H18 -1.913 1.260 -2.804
H19 1.517 1.158 -5.419
H20 -3.967 -0.420 1.354
H21 -4.680 -3.895 3.976
H22 1.886 -7.623 0.852
H23 2.514 -3.961 -2.243

Relaxed positions:
C1 1.556 6.929 0.884
C2 0.256 4.863 -0.537
C3 1.183 2.541 -0.856
C4 -0.160 0.503 -2.293
O5 1.268 -0.231 -4.454
C6 -0.561 -1.811 -0.674
C7 -2.548 -1.841 1.055
C8 -2.929 -3.898 2.640
C9 -1.283 -5.922 2.460
F10 -1.641 -7.928 3.977
C11 0.703 -5.957 0.766
C12 1.058 -3.879 -0.806
H13 0.416 7.553 2.482
H14 3.380 6.301 1.596
H15 1.857 8.574 -0.321
H16 -1.581 5.300 -1.342
H17 3.012 2.031 -0.075
H18 -2.011 1.220 -2.881
H19 1.791 1.290 -5.290
H20 -3.813 -0.238 1.167
H21 -4.466 -3.955 3.979
H22 1.934 -7.582 0.685
H23 2.580 -3.870 -2.163

Forces:
C1 -0.0664 -0.0126 -0.0032
C2 0.0422 -0.0112 0.0019
C3 -0.0765 0.0472 -0.0305
C4 -0.0006 0.0757 -0.0662
O5 -0.0056 -0.0862 0.0528
C6 -0.0487 -0.0297 0.0562
C7 -0.0033 -0.0567 0.0311
C8 -0.0740 0.1113 0.0062
C9 -0.0354 -0.0461 0.0669
F10 -0.0056 -0.0143 0.0094
C11 0.0948 0.0055 -0.1005
C12 -0.0179 -0.0057 0.0147
H13 0.0039 0.0073 -0.0108
H14 0.0426 -0.0247 0.0137
H15 -0.0059 0.0148 -0.0088
H16 0.0185 -0.0141 0.0128
H17 0.0422 -0.0079 0.0200
H18 0.0102 -0.0138 0.0184
H19 0.0135 0.0761 -0.0402
H20 0.0155 0.0036 -0.0165
H21 0.0450 -0.0152 -0.0349
H22 -0.0023 0.0047 0.0072
H23 0.0139 -0.0081 0.0004

Work:
C1 0.0049
C2 0.0011
C3 0.0089
C4 0.0106
O5 0.0020
C6 0.0043
C7 0.0011
C8 0.0098
C9 0.0014
F10 0.0005
C11 0.0122
C12 0.0003
H13 -0.0003
H14 0.0016
H15 0.0006
H16 0.0014
H17 -0.0010
H18 -0.0009
H19 0.0043
H20 0.0031
H21 0.0052
H22 -0.0006
H23 0.0001

Sum of the work: 0.0704 hartree. Energy above the relaxed shape: 0.0704 hartree